# Proton affinities (computed, isolated molecules, 298.15 K, machine-learned potential, ±0.5 kcal/mol)

## Cc1ncc(Br)nn1

ion formed	atom	proton affinity (kcal/mol)
Cc1ncc(Br)n[nH+]1	N	210.6
Cc1ncc(Br)[nH+]n1	N	206.8
Cc1nnc(Br)c[nH+]1	N	199.1

## C=CC(O)C(O)CSC

ion formed	atom	proton affinity (kcal/mol)
C=CC(O)C(O)C[SH+]C	S	206.3
C=CC([OH2+])C(O)CSC	O	204.6
C=CC(O)C([OH2+])CSC	O	202.0